# Calculated isomers (gas phase, 298.15 K, ±0.3 kcal/mol)

## C13H21NO2S

isomer,ΔH relative to the lowest isomer listed (kcal/mol)
C(=N\[C@@H]1CC[C@@H]2COC[C@@H]2S1)/[C@H]1CCCCO1,0.0
C(=N\[C@@H]1CC[C@@H]2COC[C@@H]2S1)/[C@@H]1CCCCO1,3.8
C(=N/[C@@H]1CC[C@H]2COC[C@H]2S1)/[C@@H]1CCCCO1,6.8

## C11H13F3N4O4S

isomer,ΔH relative to the lowest isomer listed (kcal/mol)
O=C(OCOc1nnns1)[C@@]12CN[C@H](C(F)(F)F)C[C@@H]1CCO2,0.0
O=C(OCOc1nnns1)[C@@]12CN[C@@H](C(F)(F)F)C[C@@H]1CCO2,1.0
O=C(OCOc1nnns1)[C@@]12CN[C@@H](C(F)(F)F)C[C@H]1CCO2,4.8
O=C(OCOc1nnns1)[C@@]12CN[C@H](C(F)(F)F)C[C@H]1CCO2,5.2